Calculated enthalpies of isomers (gas phase, 298.15 K)

**C8H6FNO (±2 kJ/mol)**

isomer                 enthalpy above the lowest of these (kJ/mol)
Oc1cc2cccc(F)c2[nH]1   0
Oc1cccc2cc(F)[nH]c12   6
O=C=NCc1ccc(F)cc1      10
Nc1cc2ccc(F)cc2o1      18
Oc1c[nH]c2cc(F)ccc12   18
Oc1ccc2c(F)c[nH]c2c1   21
Nc1ccc2cc(F)oc2c1      35
N#Cc1cccc(OCF)c1       53
N#CCOc1cccc(F)c1       91
Fc1ccc(-c2ccco2)[nH]1  97
O=C=C(CF)c1ccncc1      107
N#Cc1cc(C2CC2)oc1F     189

**C17H28ClNO (±4 kJ/mol)**

isomer                                           enthalpy above the lowest of these (kJ/mol)
O=C(NC1CCCCC1)[C@@H]1CCC[C@]2(Cl)CCCC[C@@H]12    0
ClC1(/C=N/[C@@H]2COCC[C@@H]3CCCC[C@@H]32)CCCCC1  195

**C8H9NO4 (±1 kJ/mol)**

isomer                            enthalpy above the lowest of these (kJ/mol)
N#CC[C@@H]1COC(=O)[C@H]1CC(=O)O   0
N#CC[C@@H]1COC(=O)[C@@H]1CC(=O)O  4

**C5H8O2 (±0.7 kJ/mol)**

isomer         enthalpy above the lowest of these (kJ/mol)
C=C(O)/C=C/OC  0
C=C(O)/C=C\OC  4

**C6H10N2O4S (±1 kJ/mol)**

isomer                                 enthalpy above the lowest of these (kJ/mol)
CC(=O)N[C@@H]1C(=O)N[C@H]1S(C)(=O)=O   0
CC(=O)N[C@@H]1C(=O)N[C@@H]1S(C)(=O)=O  3

**C8H16O2 (±0.8 kJ/mol)**

isomer                    enthalpy above the lowest of these (kJ/mol)
CO[C@@H](O)/C=C/C(C)(C)C  0
CO[C@@H](O)/C=C\C(C)(C)C  18

**C6H7N3O3 (±2 kJ/mol)**

isomer                           enthalpy above the lowest of these (kJ/mol)
NC(=O)c1cc(CC(=O)O)n[nH]1        0
COC(=O)c1cc(C(N)=O)n[nH]1        38
CC(=O)Oc1cc(C(N)=O)[nH]n1        46
COC(=O)c1cc(C(N)=O)[nH]n1        50
CC(=O)Nc1cc(C(N)=O)on1           114
CC(=O)Nc1ccc([N+](=O)[O-])[nH]1  298
CC(=O)Cc1cc([N+](=O)[O-])n[nH]1  392
COCc1nccc([N+](=O)[O-])n1        435

**C7H7BClNO3 (±2 kJ/mol)**

isomer                     enthalpy above the lowest of these (kJ/mol)
NC(=O)c1cc(Cl)cc(B(O)O)c1  0
O/N=C\c1ccc(B(O)O)c(Cl)c1  205